Conformers (computed, gas phase, atoms numbered as in the SMILES, hydrogens last, machine-learned potential, ±0.4 kJ/mol)

CS[C@H]1CC[C@H](c2ccccc2)CC1:

conformer: shape, relative energy (kJ/mol)
- 1: C1-S2-C3-C4 69°; C5-C6-C7-C8 118°; S2 on C3 equatorial; C7 on C6 equatorial, 0.0
- 2: C1-S2-C3-C4 -64°; C5-C6-C7-C8 -62°; S2 on C3 equatorial; C7 on C6 equatorial, 2.4
- 3: C1-S2-C3-C4 72°; C5-C6-C7-C8 127°, 26.0
- 4: C1-S2-C3-C4 176°; C5-C6-C7-C8 123°, 26.5
- 5: C1-S2-C3-C4 -180°; C5-C6-C7-C8 125°, 28.5

C1C[C@@H]2CNC[C@H]2O1:

- 1: differs in other angles, 0.0
- 2: differs in other angles, 1.4

NCc1cnncc1F:

- 1: H10-N1-C2-C3 62°; N1-C2-C3-C4 110°, 0.0
- 2: H10-N1-C2-C3 74°; N1-C2-C3-C4 15°, 0.5
- 3: H10-N1-C2-C3 -67°; N1-C2-C3-C4 104°, 4.3

CSCC(=O)/C=C/N:

- 1: C1-S2-C3-C4 62°; S2-C3-C4-O5 -107°; C3-C4-C6-C7 179°; C6-C7-N8-H16 -14°, 0.0
- 2: C1-S2-C3-C4 61°; S2-C3-C4-O5 -107°; C3-C4-C6-C7 179°; C6-C7-N8-H16 164°, 0.1
- 3: C1-S2-C3-C4 61°; S2-C3-C4-O5 -100°; C3-C4-C6-C7 -2°; C6-C7-N8-H16 14°, 4.4

CSCC(=O)/C=C\N:

- 1: C1-S2-C3-C4 -63°; S2-C3-C4-O5 101°; C3-C4-C6-C7 -180°; C6-C7-N8-H16 1°; hydrogen bond N8-H···O5 1.93 Å, 0.0
- 2: C1-S2-C3-C4 70°; S2-C3-C4-O5 -10°; C3-C4-C6-C7 180°; C6-C7-N8-H16 2°; hydrogen bond N8-H···O5 1.93 Å, 7.9
- 3: C1-S2-C3-C4 -179°; S2-C3-C4-O5 122°; C3-C4-C6-C7 180°; C6-C7-N8-H16 -1°; hydrogen bond N8-H···O5 1.93 Å, 9.4
- 4: C1-S2-C3-C4 -59°; S2-C3-C4-O5 -49°; C3-C4-C6-C7 178°; C6-C7-N8-H16 -1°; hydrogen bond N8-H···O5 1.91 Å, 10.1